**Vibrations of C=C[C@H](S/C=C\CC(=O)O)c1cccs1, C11H12O2S2, computed (gas phase, harmonic)**

Frequencies (harmonic, cm-1): 15, 26, 29, 37, 66, 73, 91, 130, 158, 181, 202, 267, 304, 354, 389, 403, 467, 516, 519, 553, 587, 594, 638, 661, 662, 704, 710, 714, 763, 788, 804, 847, 874, 913, 915, 940, 953, 955, 974, 1011, 1061, 1066, 1099, 1143, 1158, 1189, 1207, 1210, 1246, 1250, 1296, 1305, 1321, 1367, 1397, 1421, 1454, 1458, 1480, 1577, 1663, 1683, 1820, 3033, 3072, 3079, 3144, 3164, 3168, 3193, 3210, 3226, 3240, 3255, 3773
Zero-point energy: 129.0 kcal/mol
Entropy at 298.15 K (vibrations below 60 cm^-1 counted as 60): 542.8 J/(mol K)
Rotational constants (GHz): 0.889, 0.200, 0.179